# Bonds broken and formed, computed (isolated molecules, 298.15 K, bond dissociation enthalpies in kcal/mol, ±0.5 kcal/mol)

O=C(CF)CBr + hydrogen peroxide (OO) → OCF + O=C(O)CBr
Broken: C-C in O=C(CF)CBr 81.8, O-O in hydrogen peroxide (OO) 50.1
Formed: C-O in OCF 103.1, C-O in O=C(O)CBr 106.3
ΔH = 131.9 - 209.4 = -77.5 kcal/mol

CCc1cocc1C + hydrogen chloride (Cl) → chloromethane (CCl) + CCc1ccoc1
Broken: C-C in CCc1cocc1C 110.2, Cl-H in hydrogen chloride (Cl) 103.0
Formed: C-Cl in chloromethane (CCl) 83.6, C-H in CCc1ccoc1 119.5
ΔH = 213.2 - 203.1 = 10.1 kcal/mol